Distorted molecules, calculated positions (Å), displacements from the relaxed shape (Å), forces (eV/Å, ±0.009) and work on the way back, half of force times distance (eV). Atoms in the order of the SMILES, hydrogens last

O=C1OC[C@H](C(F)(F)F)[C@@H]1C1CCC1:

25
positions, displacements, forces, work
O 1.89 -1.70 -1.14 0.00 0.00 0.00 0.00 -0.02 -0.03 0.00
C 1.80 -0.84 -0.32 0.00 0.00 0.00 0.03 0.03 0.08 0.00
O 2.75 -0.62 0.62 0.00 0.00 0.00 -0.03 -0.03 -0.08 0.00
C 2.37 0.47 1.48 0.00 0.00 0.00 -0.02 0.13 -0.10 0.00
C 0.85 0.63 1.30 0.00 0.00 0.00 0.72 -0.07 -0.03 0.00
C 0.10 -0.20 2.32 0.00 0.00 0.00 8.22 -0.67 0.11 0.00
F 0.45 0.14 3.57 0.00 0.00 0.00 0.85 0.13 0.85 0.00
F -1.06 -0.05 2.24 0.16 -0.02 0.01 -10.57 1.43 -0.87 0.86
F 0.35 -1.51 2.18 0.00 0.00 0.00 0.76 -0.91 -0.03 0.00
C 0.67 0.17 -0.15 0.00 0.00 0.00 0.02 0.00 0.06 0.00
C -0.67 -0.32 -0.63 0.00 0.00 0.00 0.02 -0.01 0.00 0.00
C -0.83 -0.59 -2.15 0.00 0.00 0.00 -0.03 -0.01 -0.01 0.00
C -2.26 -0.02 -2.05 0.00 0.00 0.00 0.01 -0.01 -0.02 0.00
C -1.84 0.68 -0.74 0.00 0.00 0.00 0.04 0.01 -0.01 0.00
H 2.66 0.21 2.49 0.00 0.00 0.00 -0.02 -0.01 0.01 0.00
H 2.89 1.37 1.16 0.00 0.00 0.00 0.04 -0.01 0.01 0.00
H 0.54 1.66 1.46 0.00 0.00 0.00 -0.01 0.00 0.02 0.00
H 0.96 1.03 -0.78 0.00 0.00 0.00 -0.01 0.02 -0.02 0.00
H -0.98 -1.21 -0.07 0.00 0.00 0.00 0.00 -0.01 -0.01 0.00
H -0.18 0.07 -2.72 0.00 0.00 0.00 0.00 0.00 0.01 0.00
H -0.69 -1.61 -2.50 0.00 0.00 0.00 0.00 0.02 0.01 0.00
H -2.99 -0.80 -1.86 0.00 0.00 0.00 -0.01 -0.01 0.00 0.00
H -2.62 0.61 -2.86 0.00 0.00 0.00 0.00 0.00 0.01 0.00
H -2.55 0.72 0.08 0.00 0.00 0.00 -0.04 0.01 0.02 0.00
H -1.46 1.69 -0.93 0.00 0.00 0.00 0.00 0.00 0.01 0.00

Sum of the work: 0.86 eV. Energy above the relaxed shape: 0.72 eV

N#Cc1ccc(/C=C/[C@H](O)C2CC2)cc1:

28
positions, displacements, forces, work
N -0.52 5.74 3.68 0.00 -0.03 -0.01 -0.47 2.19 1.64 0.04
C -0.29 4.84 3.03 0.06 -0.02 0.04 0.43 -2.79 -2.06 0.00
C -0.07 3.68 2.16 0.08 -0.06 0.03 -4.02 1.49 -0.56 0.21
C -1.21 3.16 1.39 0.02 -0.02 -0.05 0.99 1.99 2.79 0.08
C -0.97 2.09 0.62 0.05 0.00 0.01 -5.44 -1.08 -1.84 0.15
C 0.22 1.52 0.54 -0.03 -0.02 0.10 4.23 -1.85 -1.41 0.12
C 0.48 0.39 -0.40 -0.03 0.01 0.02 -0.32 -1.79 -0.71 0.01
C -0.45 -0.49 -0.96 -0.04 -0.07 0.00 4.15 3.29 1.82 0.20
C -0.06 -1.61 -1.74 0.02 0.01 0.04 -1.06 -2.38 -1.63 0.06
O -0.76 -1.51 -3.04 0.00 -0.02 -0.02 0.61 3.53 2.59 0.06
C -0.49 -2.93 -1.04 -0.01 -0.03 0.04 -1.22 1.54 -0.60 0.03
C 0.49 -3.58 -0.15 0.00 -0.02 0.00 -0.39 0.10 1.86 0.00
C 0.18 -4.19 -1.43 -0.01 -0.01 0.06 1.72 -0.37 -2.85 0.09
C 1.34 2.08 1.20 0.02 -0.04 0.07 -0.12 -0.27 -1.31 0.04
C 1.16 3.21 1.97 0.03 0.00 0.00 2.20 -1.01 0.85 -0.03
H -2.22 3.55 1.55 -0.01 -0.06 -0.01 0.53 0.09 -0.15 0.00
H -1.91 1.64 0.02 -0.04 -0.04 -0.05 2.33 1.03 1.29 0.10
H 1.58 0.20 -0.61 0.03 0.04 -0.01 -1.43 0.15 0.29 0.02
H -1.44 -0.34 -0.83 0.03 -0.09 -0.03 -3.04 0.45 0.56 0.07
H 1.01 -1.58 -1.91 0.00 0.07 0.03 0.26 -0.36 -0.08 0.01
H -0.74 -2.34 -3.37 0.03 0.01 0.06 0.05 -3.67 -1.65 0.07
H -1.60 -3.01 -0.78 -0.07 -0.06 0.04 1.63 0.30 -0.33 0.07
H 0.08 -4.02 0.74 -0.02 0.02 0.01 0.24 -0.12 0.07 0.00
H 1.43 -3.11 -0.03 -0.02 -0.03 -0.01 0.56 0.28 0.11 0.01
H 0.96 -4.18 -2.23 0.00 -0.06 0.02 -0.80 0.34 0.94 0.00
H -0.36 -5.09 -1.51 0.04 -0.01 0.00 -0.91 -1.05 0.27 0.01
H 2.36 1.73 0.94 0.05 0.02 -0.07 -0.68 -0.05 0.44 0.03
H 1.98 3.63 2.55 0.02 -0.01 0.05 -0.03 0.04 -0.35 0.01

Sum of the work: 1.47 eV. Energy above the relaxed shape: 1.47 eV

CN(/C=C\c1ccncc1)CCO:

27
positions, displacements, forces, work
C -0.19 -1.96 -0.04 0.03 0.00 0.12 -1.15 -4.73 -4.51 0.29
N 0.66 -1.11 -0.62 -0.11 -0.14 -0.04 5.09 7.98 1.72 0.87
C 1.27 -0.16 0.46 -0.04 0.03 0.01 6.62 -6.59 -6.01 0.26
C 0.68 0.51 1.30 0.03 -0.11 0.00 -3.16 6.84 6.71 0.42
C -0.75 1.02 1.17 0.00 0.00 -0.14 2.56 0.09 6.58 0.46
C -1.56 0.91 0.11 0.05 0.00 -0.09 -6.34 2.64 3.45 0.31
C -2.95 1.28 0.25 -0.04 -0.10 -0.05 15.32 2.78 14.93 0.82
N -3.32 1.91 1.49 0.11 -0.02 0.09 -6.66 -2.27 -9.94 0.79
C -2.57 2.17 2.37 0.04 0.14 -0.09 7.91 -1.80 7.22 0.29
C -1.22 1.56 2.47 0.07 -0.05 0.02 -1.49 1.23 -3.92 0.12
C 1.85 -1.53 -1.39 0.06 0.02 0.06 -5.32 -2.83 -1.77 0.24
C 2.31 -0.44 -2.26 -0.13 0.05 0.05 12.55 -2.91 3.38 0.80
O 1.47 0.11 -2.93 -0.01 -0.06 0.18 6.09 0.47 -14.25 1.33
H -1.07 -1.69 0.33 -0.12 -0.19 -0.17 -2.81 2.27 3.42 0.34
H 0.21 -2.88 0.22 -0.04 -0.08 -0.14 0.68 -1.56 1.74 0.07
H -0.83 -2.31 -0.92 -0.09 0.03 0.12 0.67 -0.57 -0.22 0.05
H 2.49 -0.25 0.53 0.10 0.02 -0.04 -3.11 -0.04 -0.24 0.15
H 1.38 1.02 2.28 0.12 -0.05 0.20 -2.31 -1.47 -3.16 0.42
H -1.35 0.59 -0.77 -0.09 0.11 -0.05 2.20 -2.47 -5.67 0.09
H -3.58 1.22 -0.31 -0.01 -0.09 0.24 -12.52 -1.57 -11.60 1.26
H -2.99 2.44 3.31 0.05 -0.04 -0.03 -0.30 1.20 0.72 0.04
H -0.60 1.72 3.34 0.08 -0.02 0.00 0.12 -0.28 -0.23 -0.01
H 1.17 -2.17 -2.19 -0.13 0.10 -0.09 2.37 0.47 1.55 0.20
H 2.52 -2.14 -0.79 -0.04 -0.05 0.08 0.58 0.01 -0.18 0.02
H 3.04 -0.92 -3.02 -0.12 0.02 -0.04 -0.66 0.21 1.39 -0.01
H 3.20 0.36 -1.73 0.23 0.13 -0.05 -2.52 -1.78 -0.61 0.39
H 0.85 0.30 -2.50 0.10 -0.10 0.02 -14.39 4.70 9.47 0.86

Sum of the work: 10.89 eV. Energy above the relaxed shape: 10.34 eV